**Bonds broken and formed, calculated (isolated molecules, 298.15 K, bond dissociation enthalpies in kcal/mol, ±0.6 kcal/mol)**

COC(=O)COC(=O)C(O)C1CC1 + hydrogen, [H][H] -> methanol, CO + O=CCOC(=O)C(O)C1CC1; broken O-C in COC(=O)COC(=O)C(O)C1CC1 100.8, H-H in hydrogen, [H][H] 104.1; formed O-H in methanol, CO 104.7, C-H in O=CCOC(=O)C(O)C1CC1 89.8; ΔH 204.9 - 194.5 = 10.4 kcal/mol